Computed bond lengths and angles of OCc1cncnc1NC[C@H]1CCCc2ncncc21 (gas phase, atoms numbered as in the SMILES, hydrogens last):

bond	length (Å)
O1-C2	1.432
C2-C3	1.492
C3:C4	1.375
C4:N5	1.345
N5:C6	1.325
C6:N7	1.335
N7:C8	1.337
C8-N9	1.358
N9-C10	1.448
C10-C11	1.539
C11-C12	1.528
C12-C13	1.525
C13-C14	1.523
C14-C15	1.502
C15:N16	1.341
N16:C17	1.328
C17:N18	1.335
N18:C19	1.332
C19:C20	1.393
C8:C3	1.416
C20-C11	1.507
C20:C15	1.394

angle	value (degrees)
O1-C2-C3	109.4
C2-C3-C4	122.0
C2-C3-C8	122.0
C4-C3-C8	115.9
C3-C4-N5	123.9
C4-N5-C6	114.6
N5-C6-N7	127.9
C6-N7-C8	116.5
N7-C8-N9	118.5
N7-C8-C3	121.1
N9-C8-C3	120.4
C8-N9-C10	121.2
N9-C10-C11	113.4
C10-C11-C12	112.3